# Calculated bond dissociation enthalpy by substituent (gas phase, 298.15 K, ±2 kJ/mol)

substituent,molecule,product,bond dissociation enthalpy (kJ/mol)
bromo,O=[N+]([O-])CCCBr,[CH2][N+](=O)[O-] + [CH2]CBr,368
chloro,O=[N+]([O-])CCCCl,[CH2][N+](=O)[O-] + [CH2]CCl,378
cyano,N#CCCC[N+](=O)[O-],[CH2]CC#N + [CH2][N+](=O)[O-],379
methyl,CCCC[N+](=O)[O-],[CH2]CC + [CH2][N+](=O)[O-],381
phosphono,O=[N+]([O-])CCCP(=O)(O)O,[CH2][N+](=O)[O-] + [CH2]CP(=O)(O)O,381
diazomethyl,[N-]=[N+]=CCCC[N+](=O)[O-],[CH2]CC=[N+]=[N-] + [CH2][N+](=O)[O-],382
aminomethyl,NCCCC[N+](=O)[O-],[CH2]CCN + [CH2][N+](=O)[O-],384
hydroxymethyl,O=[N+]([O-])CCCCO,[CH2][N+](=O)[O-] + [CH2]CCO,385
acetoxy,CC(=O)OCCC[N+](=O)[O-],[CH2]COC(C)=O + [CH2][N+](=O)[O-],386
acetyl,CC(=O)CCC[N+](=O)[O-],[CH2]CC(C)=O + [CH2][N+](=O)[O-],386
methoxy,COCCC[N+](=O)[O-],[CH2]COC + [CH2][N+](=O)[O-],386
carbamoyl,NC(=O)CCC[N+](=O)[O-],[CH2]CC(N)=O + [CH2][N+](=O)[O-],386

substituent,molecule,product,bond dissociation enthalpy (kJ/mol)
methylthio,CSc1cscc1C(C)=O,CSc1cs[c]c1C(C)=O + [H],485
carbamoyl,CC(=O)c1cscc1C(N)=O,CC(=O)c1[c]scc1C(N)=O + [H],485
benzyl,CC(=O)c1cscc1Cc1ccccc1,CC(=O)c1[c]scc1Cc1ccccc1 + [H],488
cyclopropyl,CC(=O)c1cscc1C1CC1,CC(=O)c1[c]scc1C1CC1 + [H],488
mercapto,CC(=O)c1cscc1S,CC(=O)c1[c]scc1S + [H],489
vinyl,C=Cc1cscc1C(C)=O,C=Cc1cs[c]c1C(C)=O + [H],489
hydroxymethyl,CC(=O)c1cscc1CO,CC(=O)c1[c]scc1CO + [H],490
acetamido,CC(=O)Nc1cscc1C(C)=O,CC(=O)Nc1cs[c]c1C(C)=O + [H],491
H,CC(=O)c1ccsc1,CC(=O)c1[c]scc1 + [H],492
trifluoromethyl,CC(=O)c1cscc1C(F)(F)F,CC(=O)c1[c]scc1C(F)(F)F + [H],492
cyano,CC(=O)c1cscc1C#N,CC(=O)c1[c]scc1C#N + [H],499
fluoro,CC(=O)c1cscc1F,CC(=O)c1[c]scc1F + [H],499

substituent,molecule,product,bond dissociation enthalpy (kJ/mol)
2-oxopropyl,CC(=O)CCOCOCC(=O)O,CC(=O)CCOCO[CH]C(=O)O + [H],361
dimethylphosphino,CP(C)COCOCC(=O)O,CP(C)COCO[CH]C(=O)O + [H],374
trimethylsilyl,C[Si](C)(C)COCOCC(=O)O,C[Si](C)(C)COCO[CH]C(=O)O + [H],376
carboxymethyl,O=C(O)CCOCOCC(=O)O,O=C(O)[CH]OCOCCC(=O)O + [H],377
H,COCOCC(=O)O,COCO[CH]C(=O)O + [H],377
2-furyl,O=C(O)COCOCc1ccco1,O=C(O)[CH]OCOCc1ccco1 + [H],377